## Enthalpies of homolysis of O=C(O)c1cccc(C=CCC(F)(F)F)c1, computed (gas phase, 298.15 K, ±0.6 kcal/mol)

bond	radicals formed	enthalpy of homolysis (kcal/mol)
C-F	O=C(O)c1cccc(C=CC[C](F)F)c1 + [F]	127.9
C-C	O=C(O)c1c[c]ccc1 + [CH]=CCC(F)(F)F	117.3
C-H	O=C(O)c1[c]ccc(C=CCC(F)(F)F)c1 + [H]	114.4
C-H	O=C(O)c1[c]c(C=CCC(F)(F)F)ccc1 + [H]	113.3
C-H	O=C(O)c1c[c]cc(C=CCC(F)(F)F)c1 + [H]	113.1
C-H	O=C(O)c1cc[c]c(C=CCC(F)(F)F)c1 + [H]	112.3
C-H	O=C(O)c1cccc(C=[C]CC(F)(F)F)c1 + [H]	109.8
C-O	O=[C]c1cccc(C=CCC(F)(F)F)c1 + [OH]	109.8
O-H	[O]C(=O)c1cccc(C=CCC(F)(F)F)c1 + [H]	109.7
C-C	O=[C]O + FC(F)(F)CC=Cc1c[c]ccc1	106.8
C-H	O=C(O)c1cccc([C]=CCC(F)(F)F)c1 + [H]	104.9
C-C	[CH]=Cc1cccc(C(=O)O)c1 + [CH2]C(F)(F)F	103.7
C-H	O=C(O)c1cccc(C=C[CH]C(F)(F)F)c1 + [H]	85.1
C-C	[CH2]C=Cc1cccc(C(=O)O)c1 + F[C](F)F	81.8